Bond dissociation enthalpies (computed, gas phase, 298.15 K, from a machine-learned potential, ±0.02 eV)

CC(C)(C)CC(C)(C)C(F)(F)F:

bond	radicals formed	bond dissociation enthalpy (eV)
C-C	methyl radical, [CH3] + C[C](C)CC(C)(C)C(F)(F)F	3.537
C-C	tert-butyl radical, C[C](C)C + [CH2]C(C)(C)C(F)(F)F	3.510
C-C	[CH2]C(C)(C)C + C[C](C)C(F)(F)F	3.562
C-C	C[C](CC(C)(C)C)C(F)(F)F + methyl radical, [CH3]	3.582
C-C	C[C](C)CC(C)(C)C + F[C](F)F	4.021
C-F	CC(C)(C)CC(C)(C)[C](F)F + fluorine atom, [F]	5.484
C-H	[CH2]C(C)(C)CC(C)(C)C(F)(F)F + hydrogen atom, [H]	4.370
C-H	CC(C)(C)[CH]C(C)(C)C(F)(F)F + hydrogen atom, [H]	4.270
C-H	[CH2]C(C)(CC(C)(C)C)C(F)(F)F + hydrogen atom, [H]	4.404

COCc1ccn[nH]1:

bond	radicals formed	bond dissociation enthalpy (eV)
C-O	methyl radical, [CH3] + [O]Cc1ccn[nH]1	3.649
C-O	methoxy radical, C[O] + [CH2]c1ccn[nH]1	3.164
C-C	[CH2]OC + [c]1ccn[nH]1	4.640
C-H	[CH2]OCc1ccn[nH]1 + hydrogen atom, [H]	4.210
C-H	CO[CH]c1ccn[nH]1 + hydrogen atom, [H]	3.669
C-H	COCc1[c]cn[nH]1 + hydrogen atom, [H]	5.224
C-H	COCc1c[c]n[nH]1 + hydrogen atom, [H]	5.083
N-H	COCC1=CC=N[N]1 + hydrogen atom, [H]	4.715